# Isomers (computed, isolated molecules, 298.15 K, ±1.3 kJ/mol)

## C6H12O2Si

{"isomer": "O=C(O)[SiH2]CC1CCC1", "relative_enthalpy_kj_per_mol": 30}
{"isomer": "CC(=O)CC[SiH2]C(C)=O", "relative_enthalpy_kj_per_mol": 9}
{"isomer": "O=C(O)C[SiH2]CC1CC1", "relative_enthalpy_kj_per_mol": 2}
{"isomer": "O=C(O)C[SiH2]C1CCC1", "relative_enthalpy_kj_per_mol": 0}

## C6H8N2O4

{"isomer": "NC(=O)[C@H]1C[C@H]1C(=O)O/C=N/O", "relative_enthalpy_kj_per_mol": 22}
{"isomer": "NC(=O)[C@H]1C[C@H]1C(=O)O/C=N\\O", "relative_enthalpy_kj_per_mol": 16}
{"isomer": "NC(=O)[C@H]1C[C@@H]1C(=O)O/C=N/O", "relative_enthalpy_kj_per_mol": 6}
{"isomer": "NC(=O)[C@H]1C[C@@H]1C(=O)O/C=N\\O", "relative_enthalpy_kj_per_mol": 0}